Computed bonds broken and formed (isolated molecules, 298.15 K, bond dissociation enthalpies in kJ/mol, ±2 kJ/mol)

C#Cc1cnc(F)nc1 + Cl (hydrogen chloride) → C#Cc1cnc(Cl)nc1 + F (hydrogen fluoride): ΔH 11.0 kJ/mol
  broken: C-F in C#Cc1cnc(F)nc1 542.3, Cl-H in Cl (hydrogen chloride) 431.1
  formed: C-Cl in C#Cc1cnc(Cl)nc1 392.1, F-H in F (hydrogen fluoride) 570.3